## Conformers (computed, isolated molecules, atoms numbered as in the SMILES, hydrogens last, ±0.4 kJ/mol)

### O=[N+]([O-])c1cc(C(F)(F)B(O)O)c(NCCO)c(O)c1B(O)O

| conformer | shape | energy above the lowest (kJ/mol) |
| --- | --- | --- |
| 1 | O1-N2-C4-C5 42°; C5-C6-C7-F8 -20°; C6-C7-B10-O11 61°; C7-B10-O11-H25 174°; C7-B10-O12-H26 -172°; hydrogen bond O19-H···O23 1.69 Å; hydrogen bond O22-H···O3 1.74 Å | 0.00 |
| 2 | O1-N2-C4-C5 15°; C5-C6-C7-F8 19°; C6-C7-B10-O11 -159°; C7-B10-O11-H25 9°; C7-B10-O12-H26 -3°; hydrogen bond O19-H···O23 2.15 Å | 21.92 |
| 3 | O1-N2-C4-C5 -27°; C5-C6-C7-F8 -123°; C6-C7-B10-O11 -122°; C7-B10-O11-H25 -1°; C7-B10-O12-H26 -4°; hydrogen bond O19-H···O22 1.97 Å | 24.30 |
| 4 | O1-N2-C4-C5 -128°; C5-C6-C7-F8 -172°; C6-C7-B10-O11 -122°; C7-B10-O11-H25 -2°; C7-B10-O12-H26 -2°; hydrogen bond O23-H···O1 1.81 Å | 45.10 |
| 5 | O1-N2-C4-C5 -3°; C5-C6-C7-F8 122°; C6-C7-B10-O11 -88°; C7-B10-O11-H25 180°; C7-B10-O12-H26 -179° | 46.72 |

### CC(=O)C/C=C/c1cccc(C2CC2)c1

| conformer | shape | energy above the lowest (kJ/mol) |
| --- | --- | --- |
| 1 | C1-C2-C4-C5 -84°; C2-C4-C5-C6 113°; C5-C6-C7-C8 -170°; C10-C11-C12-C13 136° | 0.00 |
| 2 | C1-C2-C4-C5 83°; C2-C4-C5-C6 -113°; C5-C6-C7-C8 -13°; C10-C11-C12-C13 -57° | 0.35 |
| 3 | C1-C2-C4-C5 84°; C2-C4-C5-C6 -114°; C5-C6-C7-C8 7°; C10-C11-C12-C13 124° | 0.38 |
| 4 | C1-C2-C4-C5 -84°; C2-C4-C5-C6 113°; C5-C6-C7-C8 16°; C10-C11-C12-C13 -124° | 0.41 |
| 5 | C1-C2-C4-C5 -168°; C2-C4-C5-C6 132°; C5-C6-C7-C8 -164°; C10-C11-C12-C13 -133° | 0.55 |

### CS[C@H]1CCC=C1c1ccccc1

| conformer | shape | energy above the lowest (kJ/mol) |
| --- | --- | --- |
| 1 | C1-S2-C3-C4 -62°; C6-C7-C8-C9 19° | 0.00 |
| 2 | C1-S2-C3-C4 76°; C6-C7-C8-C9 -14° | 0.69 |
| 3 | C1-S2-C3-C4 177°; C6-C7-C8-C9 -143° | 4.50 |
| 4 | C1-S2-C3-C4 62°; C6-C7-C8-C9 32° | 6.57 |
| 5 | C1-S2-C3-C4 162°; C6-C7-C8-C9 79° | 10.27 |

### CC(C)c1cc(C(=O)O)c2nn[nH]c2n1

| conformer | shape | energy above the lowest (kJ/mol) |
| --- | --- | --- |
| 1 | C1-C2-C4-C5 -119°; C5-C6-C7-O8 0°; C6-C7-O9-H24 0°; hydrogen bond O9-H···N11 1.95 Å | 0.00 |
| 2 | C1-C2-C4-C5 62°; C5-C6-C7-O8 0°; C6-C7-O9-H24 0°; hydrogen bond O9-H···N11 1.95 Å | 1.04 |
| 3 | C1-C2-C4-C5 -119°; C5-C6-C7-O8 0°; C6-C7-O9-H24 180° | 11.31 |
| 4 | C1-C2-C4-C5 62°; C5-C6-C7-O8 0°; C6-C7-O9-H24 -180° | 12.64 |
| 5 | C1-C2-C4-C5 -118°; C5-C6-C7-O8 179°; C6-C7-O9-H24 -180° | 16.90 |

### C[Si](C)(C)[C@]1(F)COCCCS1

| conformer | shape | energy above the lowest (kJ/mol) |
| --- | --- | --- |
| 1 | C1-Si2-C5-F6 71° | 0.00 |
| 2 | C1-Si2-C5-F6 -66° | 2.99 |
| 3 | C1-Si2-C5-F6 180° | 6.18 |
| 4 | C1-Si2-C5-F6 59° | 9.96 |

### [O-]/[O+]=C/Oc1ccccc1

| conformer | shape | energy above the lowest (kJ/mol) |
| --- | --- | --- |
| 1 | O2-C3-O4-C5 2°; C3-O4-C5-C6 -117° | 0.00 |
| 2 | O2-C3-O4-C5 -170°; C3-O4-C5-C6 49° | 4.60 |

16
[O-]/[O+]=C/Oc1ccccc1 conformer 1, 0.00 kJ/mol
O -2.7564 -1.8794 2.2717
O -1.8668 -1.1835 1.3801
C -2.3949 -0.9117 0.2910
O -1.7557 -0.2844 -0.6657
C -0.4033 0.0652 -0.4570
C -0.0977 1.4121 -0.4478
C 1.2358 1.7845 -0.3135
C 2.2238 0.8146 -0.1945
C 1.8844 -0.5348 -0.2107
C 0.5575 -0.9239 -0.3454
H -3.4221 -1.1880 0.0940
H -0.8857 2.1439 -0.5441
H 1.4971 2.8325 -0.3002
H 3.2577 1.1080 -0.0879
H 2.6514 -1.2890 -0.1158
H 0.2749 -1.9661 -0.3544

16
[O-]/[O+]=C/Oc1ccccc1 conformer 2, 4.60 kJ/mol
O 3.2898 3.0797 1.0491
O 2.0806 2.5547 1.6005
C 1.5026 1.7722 0.8316
O 0.3499 1.2718 1.2182
C -0.1757 0.2395 0.4308
C 0.6087 -0.8412 0.0637
C 0.0261 -1.8545 -0.6917
C -1.3143 -1.7804 -1.0498
C -2.0827 -0.6900 -0.6532
C -1.5144 0.3345 0.0933
H 1.9380 1.5335 -0.1327
H 1.6423 -0.9027 0.3744
H 0.6225 -2.7050 -0.9871
H -1.7613 -2.5725 -1.6320
H -3.1259 -0.6329 -0.9272
H -2.0862 1.1931 0.4121